Torsional energies (computed, isolated molecules, the rest relaxed at each angle, atoms numbered as in the SMILES, hydrogens last, machine-learned potential, ±0.4 kJ/mol)

FC(F)(F)C1=NOCC1

F1-C2-C5-N6 angle (degrees),relative energy (kJ/mol)
0,0.0
30,2.6
60,6.4
90,2.8
120,0.0
150,2.4
180,6.4
210,2.4
240,0.0
270,2.8
300,6.4
330,2.6

C=Cc1ccccn1

C1-C2-C3-C4 angle (degrees),relative energy (kJ/mol)
0,2.8
30,4.3
60,13.2
90,22.9
120,16.6
150,4.4
180,0.0
210,4.4
240,16.6
270,22.9
300,13.2
330,4.3

CC(=O)/N=C/CC#N

N4-C5-C6-C7 angle (degrees),relative energy (kJ/mol)
0,2.2
30,5.3
60,8.5
90,4.2
120,0.1
150,1.3
180,4.3
210,1.3
240,0.1
270,4.2
300,8.5
330,5.3